## Computed conformers of CC(=O)N(/C=N/O)c1ncnc2c1CCC2 (isolated molecules, atoms numbered as in the SMILES, hydrogens last, from a machine-learned potential, ±0.1 kcal/mol)

| conformer | shape | energy above the lowest (kcal/mol) |
| --- | --- | --- |
| 1 | C1-C2-N4-C5 -176°; C2-N4-C5-N6 -168°; C5-N6-O7-H21 -174°; C2-N4-C8-N9 55° | 0.00 |
| 2 | C1-C2-N4-C5 178°; C2-N4-C5-N6 172°; C5-N6-O7-H21 176°; C2-N4-C8-N9 -59° | 0.48 |
| 3 | C1-C2-N4-C5 -26°; C2-N4-C5-N6 -24°; C5-N6-O7-H21 175°; C2-N4-C8-N9 138° | 1.74 |
| 4 | C1-C2-N4-C5 28°; C2-N4-C5-N6 24°; C5-N6-O7-H21 -175°; C2-N4-C8-N9 -135° | 2.74 |